Isomers, calculated (isolated molecules, 298.15 K, ±0.01 eV)

C8H17N3O5:

isomer: ΔH relative to the lowest isomer listed (eV)
- CCOCO[C@@H]1OCC[C@H](NN)[C@H]1[N+](=O)[O-]: 0.119
- CCOCO[C@@H]1OCC[C@H](NN)[C@@H]1[N+](=O)[O-]: 0.222
- CCOCO[C@@H]1OCC[C@@H](NN)[C@H]1[N+](=O)[O-]: 0.159
- CCOCO[C@@H]1OCC[C@@H](NN)[C@@H]1[N+](=O)[O-]: 0.000

C10H12:

- CC#C[C@H]1C=C[C@H](C)C=C1: 0.000
- CC#C[C@H]1C=C[C@@H](C)C=C1: 0.001

C9H13NO3:

- CC(=O)C[C@@H]1C=CCC[C@@H]1[N+](=O)[O-]: 0.021
- CC(=O)C[C@@H]1C=CCC[C@H]1[N+](=O)[O-]: 0.000

C7H11FO2S:

- C=CO[C@@H](/C=C\[S@@](C)=O)CF: 0.090
- C=CO[C@@H](/C=C\[S@](C)=O)CF: 0.116
- C=CO[C@@H](/C=C/[S@](C)=O)CF: 0.000
- C=CO[C@@H](/C=C/[S@@](C)=O)CF: 0.041